## Heats of reaction, calculated (gas phase, 298.15 K, ±0.7 kcal/mol)

| reaction | reaction enthalpy (kcal/mol) |
| --- | --- |
| COc1ccc(C=CC=O)cc1Cl + hydrogen chloride (Cl) -> COc1ccc(C=CC=O)cc1 + chlorine (ClCl) | 27.1 |
| CN=CC=C[Si](C)(C)C + water (O) -> C[Si](C)(C)C=CC=O + methylamine (CN) | 6.8 |